Binding of pairs of molecules, calculated (gas phase, best geometry found, against the relaxed molecules far apart, machine-learned potential, ±0.1 kcal/mol):

pair: energy gained on contact (kcal/mol); closest contact
- hydrogen bromide, Br with sulfur dioxide, O=S=O: 2.4; H···O 2.19 Å
- C/C(O)=C/CN with dimethylamine, CNC: 3.7; H···N 1.90 Å
- O=CC1C=C1 with methanol, CO: 6.8; O···H 1.92 Å

5
Br and O=S=O, energy gained on contact 2.4 kcal/mol
Br 2.61 -0.84 -1.06
H 1.42 -0.61 -0.33
O -0.39 -0.24 0.85
S -1.64 0.47 0.85
O -2.01 1.22 -0.31

25
C/C(O)=C/CN and CNC, energy gained on contact 3.7 kcal/mol
C -2.84 0.72 -1.95
C -1.73 0.62 -0.96
O -0.54 0.51 -1.60
C -1.93 0.64 0.37
C -0.88 0.55 1.42
N -1.13 -0.61 2.28
H -3.81 0.79 -1.46
H -2.70 1.61 -2.57
H -2.84 -0.14 -2.61
H 0.22 0.39 -0.99
H -2.95 0.72 0.71
H 0.11 0.54 0.96
H -0.93 1.43 2.06
H -1.12 -1.46 1.73
H -0.40 -0.70 2.99
C 1.76 -1.62 -0.15
N 1.97 -0.23 -0.56
C 2.91 0.46 0.31
H 1.07 -2.10 -0.84
H 1.32 -1.63 0.85
H 2.69 -2.20 -0.12
H 2.32 -0.22 -1.51
H 3.09 1.46 -0.06
H 3.87 -0.06 0.40
H 2.48 0.54 1.31

15
O=CC1C=C1 and CO, energy gained on contact 6.8 kcal/mol
O -1.26 0.38 1.08
C -1.65 0.33 -0.07
C -0.78 0.05 -1.24
C -1.42 -0.61 -2.45
C -1.19 0.65 -2.57
H -2.71 0.49 -0.31
H 0.26 -0.12 -1.01
H -1.75 -1.55 -2.84
H -1.16 1.56 -3.14
C 2.22 -0.26 2.31
O 1.56 -0.07 1.08
H 3.28 -0.38 2.10
H 2.10 0.60 2.97
H 1.87 -1.15 2.83
H 0.62 0.09 1.25